## Computed electron affinities of radicals (isolated molecules, 298.15 K, ±0.03 eV)

| radical | anion | electron affinity (eV) |
| --- | --- | --- |
| [CH2]C(=O)OCNc1cccc(C)c1 | [CH2-]C(=O)OCNc1cccc(C)c1 | 2.047 |
| CC(=O)OC[N]c1cccc(C)c1 | CC(=O)OC[N-]c1cccc(C)c1 | 2.083 |
| [CH2]C(=O)OCNc1cccc(CN)c1 | [CH2-]C(=O)OCNc1cccc(CN)c1 | 2.124 |
| CC(=O)OC[N]c1cccc(CN)c1 | CC(=O)OC[N-]c1cccc(CN)c1 | 2.186 |
| CC(=O)OCNc1cccc(C[NH])c1 | CC(=O)OCNc1cccc(C[NH-])c1 | 1.013 |
| [CH2]C(=O)OCNc1cccc(CO)c1 | [CH2-]C(=O)OCNc1cccc(CO)c1 | 2.159 |
| CC(=O)OC[N]c1cccc(CO)c1 | CC(=O)OC[N-]c1cccc(CO)c1 | 2.264 |
| CC(=O)OCNc1cccc(C[O])c1 | CC(=O)OCNc1cccc(C[O-])c1 | 2.209 |
| [CH2]C(=O)OCNc1cccc(Cl)c1 | [CH2-]C(=O)OCNc1cccc(Cl)c1 | 2.185 |
| CC(=O)OC[N]c1cccc(Cl)c1 | CC(=O)OC[N-]c1cccc(Cl)c1 | 2.394 |